Computed deprotonation enthalpies (isolated molecules, 298.15 K, from a machine-learned potential, ±0.4 kcal/mol)

**N#CC1CCCC(F)O1**

ion formed         atom  deprotonation enthalpy (kcal/mol)
N#C[C-]1CCCC(F)O1  C     369.6

**CCC(O)C(C)O**

ion formed      atom  deprotonation enthalpy (kcal/mol)
CCC([O-])C(C)O  O     360.7
CCC(O)C(C)[O-]  O     361.3

**COCC(=O)CO**

ion formed      atom  deprotonation enthalpy (kcal/mol)
CO[CH-]C(=O)CO  C     356.7
COCC(=O)[CH-]O  C     357.6
COCC(=O)C[O-]   O     365.9

**CC(=O)N=CC(=O)O**

ion formed            atom  deprotonation enthalpy (kcal/mol)
CC(=O)N=CC(=O)[O-]    O     326.9
[CH2-]C(=O)N=CC(=O)O  C     344.0

**O=C(CBr)CBr**

ion formed       atom  deprotonation enthalpy (kcal/mol)
O=C([CH-]Br)CBr  C     348.8

**OC=CCC1CC1**

ion formed     atom  deprotonation enthalpy (kcal/mol)
[O-]C=CCC1CC1  O     353.8

**NNc1nncs1**

ion formed     atom  deprotonation enthalpy (kcal/mol)
N[N-]c1nncs1   N     346.2
[NH-]Nc1nncs1  N     366.9